# Computed vibrations of CC(=O)O[C@H](C[C@H]1CO1)C(F)(F)F, C7H9F3O3 (gas phase, harmonic)

Vibrational wavenumbers, cm⁻¹: 58, 64, 70, 74, 105, 112, 126, 181, 225, 277, 311, 324, 352, 440, 470, 502, 576, 582, 608, 642, 708, 794, 867, 873, 903, 958, 971, 1024, 1049, 1072, 1098, 1132, 1141, 1165, 1177, 1192, 1226, 1264, 1272, 1294, 1318, 1325, 1389, 1411, 1429, 1467, 1474, 1481, 1487, 1536, 1813, 3057, 3066, 3097, 3114, 3116, 3146, 3148, 3185, 3210
Zero-point energy: 102.3 kcal/mol
Entropy at 298.15 K (vibrations below 60 cm^-1 counted as 60): 482.4 J/(mol K)
Rotational constants (GHz): 1.049, 0.619, 0.463